## Conformers, computed (isolated molecules, atoms numbered as in the SMILES, hydrogens last, ±0.004 eV)

### CCOc1nc(S(=O)(=O)Nc2cccnc2)cc(C(F)(F)F)c1F

| conformer | shape | ΔE (eV) |
| --- | --- | --- |
| 1 | C1-C2-O3-C4 180°; C2-O3-C4-N5 2°; N5-C6-S7-O8 -171°; C6-S7-N10-C11 66°; S7-N10-C11-C12 56° | 0.000 |
| 2 | C1-C2-O3-C4 -179°; C2-O3-C4-N5 2°; N5-C6-S7-O8 53°; C6-S7-N10-C11 62°; S7-N10-C11-C12 -133° | 0.045 |
| 3 | C1-C2-O3-C4 77°; C2-O3-C4-N5 4°; N5-C6-S7-O8 -54°; C6-S7-N10-C11 56°; S7-N10-C11-C12 -115° | 0.062 |

### CCOc1nc(S(N)(=O)=O)ncc1C(C)(C)C

| conformer | shape | ΔE (eV) |
| --- | --- | --- |
| 1 | C1-C2-O3-C4 -180°; C2-O3-C4-N5 0°; N5-C6-S7-N8 -172°; C6-S7-N8-H23 68°; C12-C13-C14-C15 0° | 0.000 |
| 2 | C1-C2-O3-C4 81°; C2-O3-C4-N5 1°; N5-C6-S7-N8 173°; C6-S7-N8-H23 -68°; C12-C13-C14-C15 119° | 0.005 |
| 3 | C1-C2-O3-C4 -180°; C2-O3-C4-N5 1°; N5-C6-S7-N8 143°; C6-S7-N8-H23 -134°; C12-C13-C14-C15 120° | 0.094 |
| 4 | C1-C2-O3-C4 83°; C2-O3-C4-N5 0°; N5-C6-S7-N8 -41°; C6-S7-N8-H23 58°; C12-C13-C14-C15 119° | 0.108 |
| 5 | C1-C2-O3-C4 81°; C2-O3-C4-N5 1°; N5-C6-S7-N8 -58°; C6-S7-N8-H23 108°; C12-C13-C14-C15 -120° | 0.125 |

### CCOc1nc(S[C@@](N)(OC)OC(=O)c2sc(F)nc2NN)ns1

| conformer | shape | ΔE (eV) |
| --- | --- | --- |
| 1 | C1-C2-O3-C4 80°; C2-O3-C4-N5 3°; N5-C6-S7-C8 -174°; C6-S7-C8-N9 -55°; S7-C8-N9-H30 -58°; hydrogen bond N9-H···O14 2.07 Å; hydrogen bond N9-H···N23 2.13 Å; hydrogen bond N21-H···O14 2.12 Å | 0.000 |
| 2 | C1-C2-O3-C4 -80°; C2-O3-C4-N5 -1°; N5-C6-S7-C8 179°; C6-S7-C8-N9 179°; S7-C8-N9-H30 -68°; hydrogen bond N9-H···O14 2.10 Å; hydrogen bond N21-H···N23 2.17 Å | 0.007 |
| 3 | C1-C2-O3-C4 -178°; C2-O3-C4-N5 -6°; N5-C6-S7-C8 139°; C6-S7-C8-N9 70°; S7-C8-N9-H30 -50°; hydrogen bond N9-H···N23 2.16 Å; hydrogen bond N9-H···O14 2.14 Å | 0.009 |
| 4 | C1-C2-O3-C4 80°; C2-O3-C4-N5 1°; N5-C6-S7-C8 23°; C6-S7-C8-N9 -65°; S7-C8-N9-H30 60°; hydrogen bond N9-H···N5 2.14 Å; hydrogen bond N9-H···O14 2.06 Å | 0.119 |

### CCOc1nc2[nH]ccc2cc1NCc1ccc(/C=N/O)cc1

| conformer | shape | ΔE (eV) |
| --- | --- | --- |
| 1 | C1-C2-O3-C4 -179°; C2-O3-C4-N5 -1°; C11-C12-N13-C14 21°; C12-N13-C14-C15 59°; N13-C14-C15-C16 -158° | 0.000 |
| 2 | C1-C2-O3-C4 -80°; C2-O3-C4-N5 -3°; C11-C12-N13-C14 21°; C12-N13-C14-C15 -79°; N13-C14-C15-C16 154° | 0.002 |
| 3 | C1-C2-O3-C4 80°; C2-O3-C4-N5 4°; C11-C12-N13-C14 16°; C12-N13-C14-C15 62°; N13-C14-C15-C16 18° | 0.015 |
| 4 | C1-C2-O3-C4 80°; C2-O3-C4-N5 3°; C11-C12-N13-C14 17°; C12-N13-C14-C15 176°; N13-C14-C15-C16 37° | 0.031 |
| 5 | C1-C2-O3-C4 -81°; C2-O3-C4-N5 -2°; C11-C12-N13-C14 -20°; C12-N13-C14-C15 -175°; N13-C14-C15-C16 109° | 0.031 |

### CCOc1nc2c(Cl)c(CC)c(OCC)cc2s1

| conformer | shape | ΔE (eV) |
| --- | --- | --- |
| 1 | C1-C2-O3-C4 179°; C2-O3-C4-N5 1°; C7-C9-C10-C11 90°; C9-C12-O13-C14 -180°; C12-O13-C14-C15 -180° | 0.000 |
| 2 | C1-C2-O3-C4 80°; C2-O3-C4-N5 1°; C7-C9-C10-C11 91°; C9-C12-O13-C14 -180°; C12-O13-C14-C15 -179° | 0.009 |
| 3 | C1-C2-O3-C4 80°; C2-O3-C4-N5 1°; C7-C9-C10-C11 91°; C9-C12-O13-C14 -176°; C12-O13-C14-C15 78° | 0.067 |
| 4 | C1-C2-O3-C4 -179°; C2-O3-C4-N5 0°; C7-C9-C10-C11 88°; C9-C12-O13-C14 -101°; C12-O13-C14-C15 178° | 0.096 |

### CCOc1nc2c(N(C)C)nc(B(O)O)nc2o1

| conformer | shape | ΔE (eV) |
| --- | --- | --- |
| 1 | C1-C2-O3-C4 82°; C2-O3-C4-N5 2°; C6-C7-N8-C9 20°; N11-C12-B13-O14 -179°; C12-B13-O14-H30 0° | 0.000 |
| 2 | C1-C2-O3-C4 80°; C2-O3-C4-N5 2°; C6-C7-N8-C9 -21°; N11-C12-B13-O14 0°; C12-B13-O14-H30 0° | 0.000 |
| 3 | C1-C2-O3-C4 -179°; C2-O3-C4-N5 179°; C6-C7-N8-C9 -177°; N11-C12-B13-O14 179°; C12-B13-O14-H30 0° | 0.103 |
| 4 | C1-C2-O3-C4 74°; C2-O3-C4-N5 -168°; C6-C7-N8-C9 176°; N11-C12-B13-O14 -179°; C12-B13-O14-H30 0° | 0.114 |
| 5 | C1-C2-O3-C4 77°; C2-O3-C4-N5 -174°; C6-C7-N8-C9 -22°; N11-C12-B13-O14 178°; C12-B13-O14-H30 180°; hydrogen bond O15-H···N11 2.19 Å | 0.221 |